## Vibrations of C=C(C)[C@@H]1N[C@H]1c1ccc(F)cc1, C11H12FN (computed, isolated molecules, harmonic)

Frequencies (harmonic, cm-1): 32, 48, 63, 117, 181, 191, 214, 252, 330, 378, 418, 423, 441, 471, 536, 549, 570, 642, 711, 728, 769, 825, 834, 846, 861, 898, 906, 925, 959, 984, 989, 1011, 1034, 1056, 1068, 1106, 1121, 1142, 1173, 1214, 1229, 1255, 1265, 1293, 1318, 1328, 1384, 1416, 1438, 1448, 1484, 1490, 1502, 1556, 1644, 1662, 1703, 3032, 3093, 3123, 3132, 3148, 3156, 3177, 3198, 3215, 3216, 3238, 3494
Zero-point energy: 536.2 kJ/mol
Entropy at 298.15 K (vibrations below 60 cm^-1 counted as 60): 453.4 J/(mol K)
Rotational constants (GHz): 2.429, 0.341, 0.318